**Calculated bond dissociation enthalpies (gas phase, 298.15 K, some bonds left out, from a machine-learned potential, ±0.6 kcal/mol)**

CC(=O)C1CCCC(S)C1

bond: radicals formed; bond dissociation enthalpy (kcal/mol)
C-C: methyl radical, [CH3] + O=[C]C1CCCC(S)C1; 84.2
C-C: acetyl radical, C[C]=O + SC1C[CH]CCC1; 82.0
C-S: CC(=O)C1C[CH]CCC1 + sulfanyl radical, [SH]; 74.7
C-H: [CH2]C(=O)C1CCCC(S)C1 + hydrogen atom, [H]; 96.0
C-H: CC(=O)[C]1CCCC(S)C1 + hydrogen atom, [H]; 89.4
C-H: CC(=O)C1[CH]CCC(S)C1 + hydrogen atom, [H]; 98.8
C-H: CC(=O)C1C[CH]CC(S)C1 + hydrogen atom, [H]; 98.9
C-H: CC(=O)C1CC[CH]C(S)C1 + hydrogen atom, [H]; 98.6
C-H: CC(=O)C1CCC[C](S)C1 + hydrogen atom, [H]; 93.4
S-H: CC(=O)C1CCCC([S])C1 + hydrogen atom, [H]; 87.7
C-H: CC(=O)C1[CH]C(S)CCC1 + hydrogen atom, [H]; 98.3

CC(=O)NC1CCCC(C#N)C1

C-C: methyl radical, [CH3] + N#CC1CCCC(N[C]=O)C1; 88.8
C-N: acetyl radical, C[C]=O + N#CC1CCCC([NH])C1; 97.0
C-N: CC([NH])=O + N#CC1C[CH]CCC1; 96.3
C-C: CC(=O)NC1C[CH]CCC1 + [C]#N; 120.2
C-H: [CH2]C(=O)NC1CCCC(C#N)C1 + hydrogen atom, [H]; 98.4
N-H: CC(=O)[N]C1CCCC(C#N)C1 + hydrogen atom, [H]; 107.8
C-H: CC(=O)N[C]1CCCC(C#N)C1 + hydrogen atom, [H]; 95.3
C-H: CC(=O)NC1[CH]CCC(C#N)C1 + hydrogen atom, [H]; 100.1
C-H: CC(=O)NC1C[CH]CC(C#N)C1 + hydrogen atom, [H]; 99.5
C-H: CC(=O)NC1CC[CH]C(C#N)C1 + hydrogen atom, [H]; 100.4
C-H: CC(=O)NC1CCC[C](C#N)C1 + hydrogen atom, [H]; 90.6
C-H: CC(=O)NC1[CH]C(C#N)CCC1 + hydrogen atom, [H]; 101.2

CC(=O)NC1CCCC(C(C)=O)C1

C-C: methyl radical, [CH3] + CC(=O)C1CCCC(N[C]=O)C1; 88.4
C-N: acetyl radical, C[C]=O + CC(=O)C1CCCC([NH])C1; 97.3
C-N: CC([NH])=O + CC(=O)C1C[CH]CCC1; 96.9
C-C: CC(=O)NC1C[CH]CCC1 + acetyl radical, C[C]=O; 82.8
C-C: CC(=O)NC1CCCC([C]=O)C1 + methyl radical, [CH3]; 84.7
C-H: [CH2]C(=O)NC1CCCC(C(C)=O)C1 + hydrogen atom, [H]; 98.4
N-H: CC(=O)[N]C1CCCC(C(C)=O)C1 + hydrogen atom, [H]; 107.7
C-H: CC(=O)N[C]1CCCC(C(C)=O)C1 + hydrogen atom, [H]; 95.2
C-H: CC(=O)NC1[CH]CCC(C(C)=O)C1 + hydrogen atom, [H]; 99.1
C-H: CC(=O)NC1C[CH]CC(C(C)=O)C1 + hydrogen atom, [H]; 98.9
C-H: CC(=O)NC1CC[CH]C(C(C)=O)C1 + hydrogen atom, [H]; 99.2
C-H: CC(=O)NC1CCC[C](C(C)=O)C1 + hydrogen atom, [H]; 89.4
C-H: [CH2]C(=O)C1CCCC(NC(C)=O)C1 + hydrogen atom, [H]; 95.9
C-H: CC(=O)NC1[CH]C(C(C)=O)CCC1 + hydrogen atom, [H]; 99.4

CC(=O)NC1CCCC(C(C)C)C1

C-C: methyl radical, [CH3] + CC(C)C1CCCC(N[C]=O)C1; 87.9
C-N: acetyl radical, C[C]=O + CC(C)C1CCCC([NH])C1; 97.0
C-N: CC([NH])=O + CC(C)C1C[CH]CCC1; 96.6
C-C: CC(=O)NC1C[CH]CCC1 + isopropyl radical, C[CH]C; 85.7
C-C: C[CH]C1CCCC(NC(C)=O)C1 + methyl radical, [CH3]; 87.0
C-H: [CH2]C(=O)NC1CCCC(C(C)C)C1 + hydrogen atom, [H]; 98.4
N-H: CC(=O)[N]C1CCCC(C(C)C)C1 + hydrogen atom, [H]; 107.2
C-H: CC(=O)N[C]1CCCC(C(C)C)C1 + hydrogen atom, [H]; 95.1
C-H: CC(=O)NC1[CH]CCC(C(C)C)C1 + hydrogen atom, [H]; 99.5
C-H: CC(=O)NC1C[CH]CC(C(C)C)C1 + hydrogen atom, [H]; 99.0
C-H: CC(=O)NC1CC[CH]C(C(C)C)C1 + hydrogen atom, [H]; 98.9
C-H: CC(=O)NC1CCC[C](C(C)C)C1 + hydrogen atom, [H]; 96.9
C-H: C[C](C)C1CCCC(NC(C)=O)C1 + hydrogen atom, [H]; 96.4
C-H: [CH2]C(C)C1CCCC(NC(C)=O)C1 + hydrogen atom, [H]; 101.3
C-H: CC(=O)NC1[CH]C(C(C)C)CCC1 + hydrogen atom, [H]; 99.4

CC(=O)NC1CCCC(C(N)=O)C1

C-C: methyl radical, [CH3] + NC(=O)C1CCCC(N[C]=O)C1; 90.0
C-N: acetyl radical, C[C]=O + [NH]C1CCCC(C(N)=O)C1; 99.6
C-N: CC([NH])=O + NC(=O)C1C[CH]CCC1; 98.8
C-C: CC(=O)NC1C[CH]CCC1 + N[C]=O; 88.8
C-N: CC(=O)NC1CCCC([C]=O)C1 + amino radical, [NH2]; 100.9
C-H: [CH2]C(=O)NC1CCCC(C(N)=O)C1 + hydrogen atom, [H]; 98.4
N-H: CC(=O)[N]C1CCCC(C(N)=O)C1 + hydrogen atom, [H]; 108.6
C-H: CC(=O)N[C]1CCCC(C(N)=O)C1 + hydrogen atom, [H]; 93.4
C-H: CC(=O)NC1[CH]CCC(C(N)=O)C1 + hydrogen atom, [H]; 100.2
C-H: CC(=O)NC1C[CH]CC(C(N)=O)C1 + hydrogen atom, [H]; 99.3
C-H: CC(=O)NC1CC[CH]C(C(N)=O)C1 + hydrogen atom, [H]; 100.2
C-H: CC(=O)NC1CCC[C](C(N)=O)C1 + hydrogen atom, [H]; 92.0
N-H: CC(=O)NC1CCCC(C([NH])=O)C1 + hydrogen atom, [H]; 113.3
C-H: CC(=O)NC1[CH]C(C(N)=O)CCC1 + hydrogen atom, [H]; 99.3

CC(=O)NC1CCCC(C)C1

C-C: methyl radical, [CH3] + CC1CCCC(N[C]=O)C1; 88.0
C-N: acetyl radical, C[C]=O + CC1CCCC([NH])C1; 96.9
C-N: CC([NH])=O + CC1C[CH]CCC1; 96.6
C-C: CC(=O)NC1C[CH]CCC1 + methyl radical, [CH3]; 89.5
C-H: [CH2]C(=O)NC1CCCC(C)C1 + hydrogen atom, [H]; 98.4
N-H: CC(=O)[N]C1CCCC(C)C1 + hydrogen atom, [H]; 107.3
C-H: CC(=O)N[C]1CCCC(C)C1 + hydrogen atom, [H]; 95.3
C-H: CC(=O)NC1[CH]CCC(C)C1 + hydrogen atom, [H]; 99.6
C-H: CC(=O)NC1C[CH]CC(C)C1 + hydrogen atom, [H]; 99.0
C-H: CC(=O)NC1CC[CH]C(C)C1 + hydrogen atom, [H]; 99.5
C-H: C[C]1CCCC(NC(C)=O)C1 + hydrogen atom, [H]; 97.3
C-H: [CH2]C1CCCC(NC(C)=O)C1 + hydrogen atom, [H]; 101.9
C-H: CC(=O)NC1[CH]C(C)CCC1 + hydrogen atom, [H]; 99.8

CC(=O)NC1CCCC(C=O)C1

C-C: methyl radical, [CH3] + O=[C]NC1CCCC(C=O)C1; 88.4
C-N: acetyl radical, C[C]=O + [NH]C1CCCC(C=O)C1; 97.7
C-N: CC([NH])=O + O=CC1C[CH]CCC1; 97.3
C-C: CC(=O)NC1C[CH]CCC1 + formyl radical, [CH]=O; 83.6
C-H: [CH2]C(=O)NC1CCCC(C=O)C1 + hydrogen atom, [H]; 98.3
N-H: CC(=O)[N]C1CCCC(C=O)C1 + hydrogen atom, [H]; 108.5
C-H: CC(=O)N[C]1CCCC(C=O)C1 + hydrogen atom, [H]; 94.6
C-H: CC(=O)NC1[CH]CCC(C=O)C1 + hydrogen atom, [H]; 100.6
C-H: CC(=O)NC1C[CH]CC(C=O)C1 + hydrogen atom, [H]; 99.4
C-H: CC(=O)NC1CC[CH]C(C=O)C1 + hydrogen atom, [H]; 98.6
C-H: CC(=O)NC1CCC[C](C=O)C1 + hydrogen atom, [H]; 86.8
C-H: CC(=O)NC1CCCC([C]=O)C1 + hydrogen atom, [H]; 90.2

CC(=O)NC1CCCC(C=[N+]=[N-])C1

C-C: methyl radical, [CH3] + [N-]=[N+]=CC1CCCC(N[C]=O)C1; 88.2
C-N: acetyl radical, C[C]=O + [N-]=[N+]=CC1CCCC([NH])C1; 97.0
C-N: CC([NH])=O + [N-]=[N+]=CC1C[CH]CCC1; 96.4
C-C: CC(=O)NC1C[CH]CCC1 + [CH]=[N+]=[N-]; 85.4
C-H: [CH2]C(=O)NC1CCCC(C=[N+]=[N-])C1 + hydrogen atom, [H]; 98.4
N-H: CC(=O)[N]C1CCCC(C=[N+]=[N-])C1 + hydrogen atom, [H]; 107.2
C-H: CC(=O)N[C]1CCCC(C=[N+]=[N-])C1 + hydrogen atom, [H]; 94.8
C-H: CC(=O)NC1[CH]CCC(C=[N+]=[N-])C1 + hydrogen atom, [H]; 99.6
C-H: CC(=O)NC1C[CH]CC(C=[N+]=[N-])C1 + hydrogen atom, [H]; 99.1
C-H: CC(=O)NC1CC[CH]C(C=[N+]=[N-])C1 + hydrogen atom, [H]; 99.9
C-H: CC(=O)NC1CCC[C](C=[N+]=[N-])C1 + hydrogen atom, [H]; 70.7
C-H: CC(=O)NC1CCCC([C]=[N+]=[N-])C1 + hydrogen atom, [H]; 95.5
C-H: CC(=O)NC1[CH]C(C=[N+]=[N-])CCC1 + hydrogen atom, [H]; 101.0